## Vibrations, calculated (gas phase, harmonic)

### CC(=O)C/C=C\C(=O)CCl, C7H9ClO2

Frequencies (harmonic, cm-1): 17, 30, 52, 86, 100, 111, 165, 222, 309, 359, 408, 449, 449, 580, 609, 677, 734, 798, 840, 852, 900, 950, 963, 1011, 1065, 1078, 1136, 1188, 1223, 1233, 1245, 1283, 1347, 1400, 1413, 1456, 1469, 1474, 1486, 1668, 1739, 1779, 3040, 3047, 3069, 3086, 3116, 3166, 3175, 3175, 3197
Zero-point energy: 385 kJ/mol
Entropy at 298.15 K (vibrations below 60 cm^-1 counted as 60): 453.4 J/(mol K)
Rotational constants (GHz): 3.100, 0.405, 0.373

### CC(=O)C/C=C/C(=O)CF, C7H9FO2

Frequencies (harmonic, cm-1): 12, 30, 58, 82, 96, 117, 153, 236, 266, 342, 429, 467, 514, 549, 575, 633, 778, 814, 879, 918, 964, 1006, 1024, 1044, 1091, 1118, 1180, 1195, 1237, 1267, 1313, 1336, 1382, 1390, 1402, 1450, 1475, 1483, 1487, 1686, 1755, 1782, 3020, 3045, 3073, 3076, 3115, 3133, 3166, 3181, 3202
Zero-point energy: 389 kJ/mol
Entropy at 298.15 K (vibrations below 60 cm^-1 counted as 60): 450.7 J/(mol K)
Rotational constants (GHz): 3.027, 0.495, 0.454

### CC(=O)C/C=C\C(=O)CF, C7H9FO2

Frequencies (harmonic, cm-1): 19, 32, 60, 92, 105, 107, 193, 224, 325, 387, 425, 445, 508, 583, 590, 682, 705, 825, 853, 904, 963, 1014, 1027, 1066, 1076, 1097, 1188, 1212, 1222, 1246, 1269, 1346, 1390, 1400, 1412, 1457, 1474, 1483, 1486, 1661, 1738, 1779, 3041, 3047, 3068, 3071, 3116, 3130, 3166, 3176, 3217
Zero-point energy: 389 kJ/mol
Entropy at 298.15 K (vibrations below 60 cm^-1 counted as 60): 445.3 J/(mol K)
Rotational constants (GHz): 3.741, 0.513, 0.455

### CC(=O)NCC(=O)/C=C\CC(F)(F)F, C8H10F3NO2

Frequencies (harmonic, cm-1): 8, 28, 42, 50, 59, 76, 110, 134, 159, 188, 257, 294, 323, 361, 401, 424, 478, 514, 534, 561, 569, 625, 643, 662, 702, 754, 857, 906, 926, 993, 1000, 1008, 1012, 1061, 1062, 1110, 1130, 1193, 1198, 1243, 1258, 1270, 1290, 1301, 1378, 1394, 1410, 1445, 1468, 1480, 1486, 1498, 1548, 1678, 1736, 1753, 3025, 3052, 3059, 3082, 3129, 3141, 3155, 3169, 3188, 3629
Zero-point energy: 471 kJ/mol
Entropy at 298.15 K (vibrations below 60 cm^-1 counted as 60): 524.1 J/(mol K)
Rotational constants (GHz): 2.293, 0.195, 0.187

### CC(=O)NCC(=O)/C=C\CCN, C8H14N2O2

Frequencies (harmonic, cm-1): 18, 41, 49, 54, 70, 98, 122, 179, 198, 210, 266, 291, 303, 363, 427, 457, 485, 505, 592, 628, 644, 731, 763, 824, 875, 899, 908, 991, 998, 1008, 1014, 1024, 1037, 1062, 1106, 1127, 1178, 1197, 1243, 1250, 1265, 1286, 1348, 1374, 1388, 1403, 1409, 1459, 1481, 1484, 1489, 1497, 1503, 1548, 1669, 1680, 1734, 1750, 3026, 3040, 3048, 3054, 3059, 3092, 3127, 3142, 3145, 3149, 3168, 3499, 3578, 3627
Zero-point energy: 579 kJ/mol
Entropy at 298.15 K (vibrations below 60 cm^-1 counted as 60): 502.0 J/(mol K)
Rotational constants (GHz): 2.430, 0.342, 0.318

### CC(=O)NCC(=O)/C=C/CO, C7H11NO3

Frequencies (harmonic, cm-1): 27, 45, 54, 66, 72, 148, 158, 198, 204, 233, 271, 299, 331, 473, 488, 542, 586, 632, 645, 730, 784, 927, 934, 994, 996, 1002, 1013, 1052, 1062, 1102, 1151, 1193, 1214, 1242, 1264, 1269, 1314, 1334, 1393, 1413, 1460, 1481, 1485, 1497, 1504, 1550, 1698, 1737, 1757, 2995, 3024, 3026, 3054, 3059, 3143, 3151, 3169, 3200, 3625, 3868
Zero-point energy: 469 kJ/mol
Entropy at 298.15 K (vibrations below 60 cm^-1 counted as 60): 479.1 J/(mol K)
Rotational constants (GHz): 3.364, 0.366, 0.332